Reaction enthalpies from bond strengths, computed (isolated molecules, 298.15 K, bond dissociation enthalpies in kJ/mol, machine-learned potential, ±2 kJ/mol):

C=Cc1n[nH]c(NC(C)=O)n1 + hydrogen chloride (Cl) → C=Cc1n[nH]c(Cl)n1 + acetamide (CC(N)=O): ΔH 57.8 kJ/mol
  broken: C-N in C=Cc1n[nH]c(NC(C)=O)n1 509.1, Cl-H in hydrogen chloride (Cl) 431.1
  formed: C-Cl in C=Cc1n[nH]c(Cl)n1 415.5, N-H in acetamide (CC(N)=O) 466.9

SCSCCc1ccccc1 + chloromethane (CCl) → toluene (Cc1ccccc1) + SCSCCCl: ΔH 0.9 kJ/mol
  broken: C-C in SCSCCc1ccccc1 435.7, C-Cl in chloromethane (CCl) 349.7
  formed: C-C in toluene (Cc1ccccc1) 431.1, C-Cl in SCSCCCl 353.4

FCCBr + water (O) → OCBr + fluoromethane (CF): ΔH 54.1 kJ/mol
  broken: C-C in FCCBr 377.8, O-H in water (O) 496.4
  formed: C-O in OCBr 397.4, C-H in fluoromethane (CF) 422.7